Relaxed molecules, computed positions (Å). Atoms in no particular order

16
C6H5F3O2
C -1.616 0.581 0.022
C 1.925 0.775 0.412
H 0.648 0.764 -1.291
C 1.267 -1.208 -0.931
F 1.544 -2.047 0.072
H 2.909 0.810 -0.078
H -0.402 -0.545 1.306
F 2.380 -1.075 -1.663
O -3.881 0.931 0.603
C -2.812 0.430 0.865
C -0.461 0.019 0.383
C 0.801 0.140 -0.407
H -2.673 -0.179 1.775
O 1.749 1.223 1.513
H -1.722 1.167 -0.882
F 0.346 -1.784 -1.699

SMILES: O=C/C=C/[C@@H](C=O)C(F)(F)F

---

12
C4H7N
H -1.538 1.026 -1.646
H -1.494 0.035 1.261
C -1.017 0.972 -0.708
C 0.241 -1.037 0.469
C -0.710 0.151 0.513
N 1.318 -0.975 -0.505
H 0.687 -1.166 1.458
H 0.935 -0.866 -1.436
C -0.259 1.544 0.175
H 1.884 -0.152 -0.343
H -0.338 -1.942 0.274
H 0.292 2.410 0.490

SMILES: NCC1C=C1

---

15
C4H5NO4S
C -0.069 -1.590 0.431
C -0.777 0.299 1.527
O 0.050 -2.736 0.143
H -1.197 0.757 -0.536
N 0.690 -0.617 -1.716
O -0.317 -0.449 -2.386
H 1.595 -0.252 0.120
S 0.392 2.402 0.209
O -0.823 -1.135 1.455
C 0.580 -0.380 -0.250
C -0.342 0.756 0.137
H 0.262 2.673 -1.095
O 1.776 -0.976 -2.131
H -0.057 0.590 2.292
H -1.764 0.655 1.799

SMILES: O=C1OC[C@@H](S)[C@@H]1[N+](=O)[O-]

---

15
C6H5F2NO
C -0.828 0.690 -0.173
C 0.514 0.839 1.922
H 0.182 -3.595 -0.427
C -0.572 -0.429 -2.188
N -0.802 0.668 -1.581
O -1.831 0.467 0.455
H 1.321 0.681 -0.042
C -0.293 -1.673 -1.535
C 0.469 1.150 0.450
F 1.599 1.443 2.475
F 0.671 -0.498 2.099
H -0.576 -0.422 -3.273
C -0.038 -2.697 -0.950
H -0.374 1.150 2.464
H 0.554 2.228 0.304

SMILES: C#C/C=N\C(=O)CC(F)F

---

15
C7H7F
H -1.090 -2.374 0.932
C 1.408 -0.118 0.517
H -2.496 -0.477 0.371
C -0.867 0.885 -0.151
F 0.181 -0.211 -2.072
C -1.419 -0.396 0.300
H -1.473 1.764 0.013
H 1.082 2.016 0.210
C 0.801 -1.297 0.746
C -0.636 -1.438 0.635
H 2.455 0.011 0.752
C 0.691 1.038 -0.031
C 0.013 0.928 -1.352
H -0.024 1.800 -1.987
H 1.376 -2.131 1.121

SMILES: F[C@H]1[C@H]2C=CC=C[C@@H]12

---

18
C5H8N2O2Si
H -2.859 -2.500 1.788
C -1.182 -0.405 1.723
H -3.591 -0.549 3.017
O 0.510 -0.728 -2.144
C 2.120 0.884 -2.865
H 1.539 1.357 -3.655
C 0.249 0.542 0.373
N 1.074 0.912 -0.677
C -0.665 -0.542 0.472
C 1.162 0.260 -1.883
Si -2.442 -1.400 2.673
N 0.283 1.268 1.463
H 2.714 0.093 -3.314
H -0.881 -1.282 -0.273
H 2.776 1.625 -2.415
O -0.625 0.672 2.328
H -1.830 -1.929 3.903
H 1.649 1.720 -0.513

SMILES: CC(=O)Nc1cc([SiH3])on1